Computed electron affinities of radicals (isolated molecules, 298.15 K, ±2 kJ/mol):

| radical | anion | electron affinity (kJ/mol) |
| --- | --- | --- |
| CC[CH]C(=O)C=CCN(C)C | CC[CH-]C(=O)C=CCN(C)C | 187.2 |
| CC[CH]C(=O)C=CCNC(C)=O | CC[CH-]C(=O)C=CCNC(C)=O | 247.4 |
| CCCC(=O)C=CC[N]C(C)=O | CCCC(=O)C=CC[N-]C(C)=O | 304.5 |
| [CH2]C(=O)NCC=CC(=O)CCC | [CH2-]C(=O)NCC=CC(=O)CCC | 186.3 |